## Dissociation curves (computed, gas phase, molecules kept rigid in the shapes that they have in contact, zero with the same shapes far apart, ±0.1 kcal/mol)

### OC/C=C/C[SiH3] and CF, O···C

| distance (Å) | interaction energy (kcal/mol) |
| --- | --- |
| 2.78 | -0.9 |
| 2.98 | -3.5 |
| 3.18 | -4.1 |
| 3.38 | -3.8 |
| 3.58 | -3.2 |
| 3.88 | -2.4 |
| 4.18 | -1.8 |
| 4.68 | -1.1 |
| 5.18 | -0.7 |
| 6.18 | -0.3 |
| 7.18 | -0.2 |
| 9.18 | -0.1 |

### O=C=NCCO and CN, H···N

| distance (Å) | interaction energy (kcal/mol) |
| --- | --- |
| 1.45 | -5.5 |
| 1.65 | -11.3 |
| 1.85 | -12.5 |
| 2.05 | -11.8 |
| 2.25 | -10.4 |
| 2.55 | -8.0 |
| 2.85 | -5.9 |
| 3.35 | -3.5 |
| 3.85 | -2.0 |
| 4.85 | -0.7 |
| 5.85 | -0.3 |
| 7.85 | 0.0 |

### CSCCCCl and c1ccncc1, Cl···C

| distance (Å) | interaction energy (kcal/mol) |
| --- | --- |
| 3.41 | -2.7 |
| 3.61 | -4.4 |
| 3.81 | -4.8 |
| 4.01 | -4.6 |
| 4.21 | -4.1 |
| 4.51 | -3.3 |
| 4.81 | -2.6 |
| 5.31 | -1.6 |
| 5.81 | -1.0 |
| 6.81 | -0.5 |
| 7.81 | -0.2 |
| 9.81 | -0.1 |

### O=C([SiH3])[C@@H]1CO1 and NC=O, Si···O

| distance (Å) | interaction energy (kcal/mol) |
| --- | --- |
| 2.53 | -7.8 |
| 2.73 | -10.5 |
| 2.93 | -11.1 |
| 3.13 | -10.7 |
| 3.33 | -9.7 |
| 3.63 | -8.0 |
| 3.93 | -6.3 |
| 4.43 | -4.3 |
| 4.93 | -2.9 |
| 5.93 | -1.5 |
| 6.93 | -0.8 |
| 8.93 | -0.4 |